**Isomers (computed, isolated molecules, 298.15 K, machine-learned potential, ±1.1 kJ/mol)**

C11H15N2O4PS2

isomer: enthalpy above the lowest of these (kJ/mol)
C[C@@H](S)[P@](CC=O)c1ccc(S(N)(=O)=O)cc1/C=N\O: 15
C[C@@H](S)[P@](CC=O)c1ccc(S(N)(=O)=O)cc1/C=N/O: 0
C[C@@H](S)[P@@](CC=O)c1ccc(S(N)(=O)=O)cc1/C=N\O: 11
C[C@@H](S)[P@@](CC=O)c1ccc(S(N)(=O)=O)cc1/C=N/O: 4

C11H13NO2

CCC/C=C/c1cccc([N+](=O)[O-])c1: 0
CCC/C=C\c1cccc([N+](=O)[O-])c1: 7